Calculated electron affinities of radicals (gas phase, 298.15 K, ±0.5 kcal/mol)

radical,anion,electron affinity (kcal/mol)
O=C[C]1CCC(C=O)C1,O=C[C-]1CCC(C=O)C1,42.4
O=C[C]1CCC(S)C1,O=C[C-]1CCC(S)C1,40.7
O=CC1CCC([S])C1,O=CC1CCC([S-])C1,56.4
O=[N+]([O-])C1CCC([S])C1,O=[N+]([O-])C1CCC([S-])C1,60.4
[O]B(O)C1CCC(F)C1,[O-]B(O)C1CCC(F)C1,75.1
[O]B(O)C1CCCC1,[O-]B(O)C1CCCC1,69.7